Enthalpies of homolysis, calculated (isolated molecules, 298.15 K, some bonds left out, machine-learned potential, ±0.6 kcal/mol)

O=C(Nc1cnno1)C1CCCCCC1Cl:

bond: radicals formed | enthalpy of homolysis (kcal/mol)
C-H: O=C(Nc1[c]nno1)C1CCCCCC1Cl + hydrogen atom, [H] | 123.4
N-H: O=C([N]c1cnno1)C1CCCCCC1Cl + hydrogen atom, [H] | 96.9
C-H: O=C(Nc1cnno1)C1CC[CH]CCC1Cl + hydrogen atom, [H] | 96.8
C-H: O=C(Nc1cnno1)C1[CH]CCCCC1Cl + hydrogen atom, [H] | 96.5
C-H: O=C(Nc1cnno1)C1CCC[CH]CC1Cl + hydrogen atom, [H] | 96.0
C-H: O=C(Nc1cnno1)C1C[CH]CCCC1Cl + hydrogen atom, [H] | 95.9
C-H: O=C(Nc1cnno1)C1CCCC[CH]C1Cl + hydrogen atom, [H] | 95.3
C-H: O=C(Nc1cnno1)C1CCCCC[C]1Cl + hydrogen atom, [H] | 92.9
C-H: O=C(Nc1cnno1)[C]1CCCCCC1Cl + hydrogen atom, [H] | 89.2
C-C: O=[C]Nc1cnno1 + ClC1[CH]CCCCC1 | 85.7
C-N: O=[C]C1CCCCCC1Cl + [NH]c1cnno1 | 82.6
C-Cl: O=C(Nc1cnno1)C1[CH]CCCCC1 + chlorine atom, [Cl] | 82.5

O=C(Nc1cnns1)c1ccc(F)nc1:

C-F: O=C(Nc1cnns1)c1cc[c]nc1 + fluorine atom, [F] | 126.5
C-H: O=C(Nc1[c]nns1)c1ccc(F)nc1 + hydrogen atom, [H] | 116.4
C-H: O=C(Nc1cnns1)c1c[c]c(F)nc1 + hydrogen atom, [H] | 115.6
C-N: [NH]C(=O)c1ccc(F)nc1 + [c]1cnns1 | 112.9
C-H: O=C(Nc1cnns1)c1[c]cc(F)nc1 + hydrogen atom, [H] | 111.8
C-H: O=C(Nc1cnns1)c1[c]nc(F)cc1 + hydrogen atom, [H] | 105.7
C-C: O=[C]Nc1cnns1 + Fc1cc[c]cn1 | 105.1
N-H: O=C([N]c1cnns1)c1ccc(F)nc1 + hydrogen atom, [H] | 91.0
C-N: O=[C]c1ccc(F)nc1 + [NH]c1cnns1 | 82.2

O=C(Nc1cnsc1Oc1cnno1)C12CCNC1CCCOC2:

C-H: O=C(Nc1cnsc1Oc1[c]nno1)C12CCNC1CCCOC2 + hydrogen atom, [H] | 123.5
C-N: [NH]C(=O)C12CCNC1CCCOC2 + [c]1cnsc1Oc1cnno1 | 117.9
C-H: O=C(Nc1[c]nsc1Oc1cnno1)C12CCNC1CCCOC2 + hydrogen atom, [H] | 111.6
N-H: O=C([N]c1cnsc1Oc1cnno1)C12CCNC1CCCOC2 + hydrogen atom, [H] | 101.1
C-H: O=C(Nc1cnsc1Oc1cnno1)C12[CH]CNC1CCCOC2 + hydrogen atom, [H] | 97.3
C-H: O=C(Nc1cnsc1Oc1cnno1)C12CCNC1[CH]CCOC2 + hydrogen atom, [H] | 97.1
C-H: O=C(Nc1cnsc1Oc1cnno1)C12CCNC1C[CH]COC2 + hydrogen atom, [H] | 96.3
C-H: O=C(Nc1cnsc1Oc1cnno1)C12CCNC1CC[CH]OC2 + hydrogen atom, [H] | 95.8
C-H: O=C(Nc1cnsc1Oc1cnno1)C12[CH]OCCCC1NCC2 + hydrogen atom, [H] | 95.7
N-H: O=C(Nc1cnsc1Oc1cnno1)C12CC[N]C1CCCOC2 + hydrogen atom, [H] | 93.1
C-H: O=C(Nc1cnsc1Oc1cnno1)C12C[CH]NC1CCCOC2 + hydrogen atom, [H] | 91.7
C-C: O=[C]Nc1cnsc1Oc1cnno1 + C1COC[C]2CCNC2C1 | 90.4
C-N: O=[C]C12CCNC1CCCOC2 + [NH]c1cnsc1Oc1cnno1 | 89.9
C-H: O=C(Nc1cnsc1Oc1cnno1)C12CCN[C]1CCCOC2 + hydrogen atom, [H] | 88.9
C-O: O=C(Nc1[c]snc1)C12CCNC1CCCOC2 + [O]c1cnno1 | 72.9

O=C(Nc1cnsc1S)C1CC2CSCCC2CO1:

C-N: [NH]C(=O)C1CC2CSCCC2CO1 + Sc1[c]cns1 | 119.6
C-H: O=C(Nc1[c]nsc1S)C1CC2CSCCC2CO1 + hydrogen atom, [H] | 112.1
C-H: O=C(Nc1cnsc1S)C1[CH]C2CSCCC2CO1 + hydrogen atom, [H] | 101.0
N-H: O=C([N]c1cnsc1S)C1CC2CSCCC2CO1 + hydrogen atom, [H] | 99.5
C-H: O=C(Nc1cnsc1S)C1CC2CSCC[C]2CO1 + hydrogen atom, [H] | 99.0
C-H: O=C(Nc1cnsc1S)C1C[C]2CSCCC2CO1 + hydrogen atom, [H] | 98.9
C-H: O=C(Nc1cnsc1S)C1CC2CSC[CH]C2CO1 + hydrogen atom, [H] | 98.4
C-H: O=C(Nc1cnsc1S)C1CC2CSCCC2[CH]O1 + hydrogen atom, [H] | 97.2
C-H: O=C(Nc1cnsc1S)C1CC2[CH]SCCC2CO1 + hydrogen atom, [H] | 93.7
C-H: O=C(Nc1cnsc1S)C1CC2CS[CH]CC2CO1 + hydrogen atom, [H] | 93.4
C-S: O=C(Nc1[c]snc1)C1CC2CSCCC2CO1 + sulfanyl radical, [SH] | 92.6
C-C: O=[C]Nc1cnsc1S + [CH]1CC2CSCCC2CO1 | 88.8
C-H: O=C(Nc1cnsc1S)[C]1CC2CSCCC2CO1 + hydrogen atom, [H] | 88.0
C-N: O=[C]C1CC2CSCCC2CO1 + [NH]c1cnsc1S | 87.6
S-H: O=C(Nc1cnsc1[S])C1CC2CSCCC2CO1 + hydrogen atom, [H] | 73.7

O=C(Nc1cnsn1)c1nnno1:

C-N: [NH]C(=O)c1nnno1 + [c]1cnsn1 | 117.4
C-H: O=C(Nc1[c]nsn1)c1nnno1 + hydrogen atom, [H] | 115.1
N-H: O=C([N]c1cnsn1)c1nnno1 + hydrogen atom, [H] | 107.0
C-N: O=[C]c1nnno1 + [NH]c1cnsn1 | 91.6

O=C(Nc1coc(C(F)F)c1)Nc1cn[nH]c1O:

C-O: O=C(Nc1[c][nH]nc1)Nc1coc(C(F)F)c1 + hydroxyl radical, [OH] | 121.4
C-H: O=C(Nc1[c]oc(C(F)F)c1)Nc1cn[nH]c1O + hydrogen atom, [H] | 121.3
C-H: O=C(Nc1[c]c(C(F)F)oc1)Nc1cn[nH]c1O + hydrogen atom, [H] | 121.3
C-H: O=C(Nc1coc(C(F)F)c1)Nc1[c]n[nH]c1O + hydrogen atom, [H] | 116.5
C-N: [NH]C(=O)Nc1coc(C(F)F)c1 + Oc1[c]cn[nH]1 | 114.6
C-C: O=C(Nc1c[c]oc1)Nc1cn[nH]c1O + F[CH]F | 111.2
C-F: O=C(Nc1coc([CH]F)c1)Nc1cn[nH]c1O + fluorine atom, [F] | 105.1
N-H: O=C(NC1=C(O)[N]N=C1)Nc1coc(C(F)F)c1 + hydrogen atom, [H] | 95.1
C-H: O=C(Nc1coc([C](F)F)c1)Nc1cn[nH]c1O + hydrogen atom, [H] | 94.2
N-H: O=C([N]c1coc(C(F)F)c1)Nc1cn[nH]c1O + hydrogen atom, [H] | 85.3
C-N: O=[C]Nc1cn[nH]c1O + [NH]c1coc(C(F)F)c1 | 83.5
C-N: O=[C]Nc1coc(C(F)F)c1 + [NH]c1cn[nH]c1O | 81.2
N-H: O=C([N]c1cn[nH]c1O)Nc1coc(C(F)F)c1 + hydrogen atom, [H] | 76.8
O-H: [O]c1[nH]ncc1NC(=O)Nc1coc(C(F)F)c1 + hydrogen atom, [H] | 71.9

O=C(Nc1cocc1Cl)c1cnoc1C(=O)OCSC1CCCO1:

C-N: [NH]C(=O)c1cnoc1C(=O)OCSC1CCCO1 + Clc1[c]coc1 | 124.0
C-H: O=C(Nc1[c]occ1Cl)c1cnoc1C(=O)OCSC1CCCO1 + hydrogen atom, [H] | 121.6
C-H: O=C(Nc1co[c]c1Cl)c1cnoc1C(=O)OCSC1CCCO1 + hydrogen atom, [H] | 121.5
C-H: O=C(Nc1cocc1Cl)c1[c]noc1C(=O)OCSC1CCCO1 + hydrogen atom, [H] | 119.5
C-C: O=[C]Nc1cocc1Cl + O=C(OCSC1CCCO1)c1[c]cno1 | 114.5
C-C: O=C(Nc1cocc1Cl)c1[c]onc1 + O=[C]OCSC1CCCO1 | 112.1
C-Cl: O=C(Nc1[c]coc1)c1cnoc1C(=O)OCSC1CCCO1 + chlorine atom, [Cl] | 101.5
C-O: O=[C]c1oncc1C(=O)Nc1cocc1Cl + [O]CSC1CCCO1 | 100.4
C-H: O=C(Nc1cocc1Cl)c1cnoc1C(=O)OCSC1C[CH]CO1 + hydrogen atom, [H] | 100.3
N-H: O=C([N]c1cocc1Cl)c1cnoc1C(=O)OCSC1CCCO1 + hydrogen atom, [H] | 99.6
C-H: O=C(Nc1cocc1Cl)c1cnoc1C(=O)OCSC1[CH]CCO1 + hydrogen atom, [H] | 97.5
C-H: O=C(Nc1cocc1Cl)c1cnoc1C(=O)O[CH]SC1CCCO1 + hydrogen atom, [H] | 94.8
C-H: O=C(Nc1cocc1Cl)c1cnoc1C(=O)OCSC1CC[CH]O1 + hydrogen atom, [H] | 94.6
C-N: O=[C]c1cnoc1C(=O)OCSC1CCCO1 + [NH]c1cocc1Cl | 89.7
C-H: O=C(Nc1cocc1Cl)c1cnoc1C(=O)OCS[C]1CCCO1 + hydrogen atom, [H] | 89.3
C-O: [O]C(=O)c1oncc1C(=O)Nc1cocc1Cl + [CH2]SC1CCCO1 | 87.1
C-S: [CH2]OC(=O)c1oncc1C(=O)Nc1cocc1Cl + [S]C1CCCO1 | 74.3
C-S: O=C(Nc1cocc1Cl)c1cnoc1C(=O)OC[S] + [CH]1CCCO1 | 71.1

O=C(Nc1cocn1)C1CCCOC1:

C-H: O=C(Nc1[c]ocn1)C1CCCOC1 + hydrogen atom, [H] | 123.7
C-N: [NH]C(=O)C1CCCOC1 + [c]1cocn1 | 119.7
C-H: O=C(Nc1co[c]n1)C1CCCOC1 + hydrogen atom, [H] | 119.4
C-H: O=C(Nc1cocn1)C1[CH]CCOC1 + hydrogen atom, [H] | 99.7
N-H: O=C([N]c1cocn1)C1CCCOC1 + hydrogen atom, [H] | 98.8
C-H: O=C(Nc1cocn1)C1C[CH]COC1 + hydrogen atom, [H] | 98.7
C-H: O=C(Nc1cocn1)C1[CH]OCCC1 + hydrogen atom, [H] | 95.7
C-H: O=C(Nc1cocn1)C1CC[CH]OC1 + hydrogen atom, [H] | 95.7
C-H: O=C(Nc1cocn1)[C]1CCCOC1 + hydrogen atom, [H] | 93.5
C-C: O=[C]Nc1cocn1 + [CH]1CCCOC1 | 89.9
C-N: O=[C]C1CCCOC1 + [NH]c1cocn1 | 84.2